Tautomers (calculated, isolated molecules, 298.15 K, machine-learned potential, ±2 kJ/mol)

tautomer A,tautomer B,ΔH (A to B) (kJ/mol),ΔG (A to B) (kJ/mol)
CC(=O)Oc1nc(=O)cc[nH]1,CC(=O)Oc1nccc(O)n1,-28.8,-29.0
C=C(O)Oc1nccc(O)n1,CC(=O)Oc1nccc(O)n1,-88.8,-93.4
C=C(O)Oc1nccc(=O)[nH]1,CC(=O)Oc1nccc(O)n1,-84.1,-87.9
C=C(O)Oc1nc(=O)cc[nH]1,CC(=O)Oc1nccc(O)n1,-110.3,-113.1
C=C(O)Oc1ncccn1,CC(=O)Oc1ncccn1,-88.9,-93.8
C=C(O)c1ccnc(-c2ccc(Cl)cc2)n1,CC(=O)c1ccnc(-c2ccc(Cl)cc2)n1,-31.6,-34.9
C=C(O)c1ccnc(-c2ccccc2)n1,CC(=O)c1ccnc(-c2ccccc2)n1,-31.4,-34.6
C=C(O)c1ccnc(Br)n1,CC(=O)c1ccnc(Br)n1,-30.3,-33.5